Isomers (calculated, gas phase, 298.15 K):

**C13H17BrF3N5O2 (±1.4 kJ/mol)**

isomer	relative enthalpy (kJ/mol)
CCc1cnc(OC(=O)[C@]2(Br)C[C@@H](N)[C@@H]2N(C)CC(F)(F)F)nn1	0
CCc1cnc(OC(=O)[C@]2(Br)C[C@H](N)[C@H]2N(C)CC(F)(F)F)nn1	5
CCc1cnc(OC(=O)[C@]2(Br)C[C@H](N)[C@@H]2N(C)CC(F)(F)F)nn1	13
CCc1cnc(OC(=O)[C@]2(Br)C[C@@H](N)[C@H]2N(C)CC(F)(F)F)nn1	18

**C10H13NO (±0.9 kJ/mol)**

isomer	relative enthalpy (kJ/mol)
Nc1ccc(C/C=C/CO)cc1	0
Nc1ccc(C/C=C\CO)cc1	7

**C13H17FN4O3S3 (±1.4 kJ/mol)**

isomer	relative enthalpy (kJ/mol)
O=C(C[C@H]1C[C@H]2[C@@H](CSCN[C@H]2S)[C@@H]1[C@H](F)[N+](=O)[O-])c1nncs1	0
O=C(C[C@H]1C[C@H]2[C@@H](CSCN[C@H]2S)[C@H]1[C@H](F)[N+](=O)[O-])c1nncs1	5
O=C(C[C@H]1C[C@H]2[C@H](CSCN[C@H]2S)[C@@H]1[C@@H](F)[N+](=O)[O-])c1nncs1	13
O=C(C[C@H]1C[C@H]2[C@H](CSCN[C@@H]2S)[C@@H]1[C@H](F)[N+](=O)[O-])c1nncs1	13

**C10H12N2O (±2 kJ/mol)**

isomer	relative enthalpy (kJ/mol)
CC(=O)N/C=C\c1ccc(N)cc1	0
NC(=O)C/N=C/Cc1ccccc1	15
CCC(=O)/N=C/c1ccc(N)cc1	18
CC(=O)NC/N=C/c1ccccc1	20
NC/C=N/C(=O)Cc1ccccc1	67
Nc1ccc(C/N=C/[C@H]2CO2)cc1	197

**C13H18N2O2 (±3 kJ/mol)**

isomer	relative enthalpy (kJ/mol)
CC(C)(C)c1cccc(NC(=O)CC(N)=O)c1	0
CC(=O)C[C@H](N)C(=O)NCc1ccc(C)cc1	68
C=C(C)[C@H](N)C(=O)NCc1ccc(OC)cc1	183
NC[C@H]1CC[C@H]([N+](=O)[O-])[C@@H](c2ccccc2)C1	349

**C9H13NO2S2 (±3 kJ/mol)**

isomer	relative enthalpy (kJ/mol)
O=S(=O)(CS)NCCc1ccccc1	0
CCCNS(=O)(=O)c1cccc(S)c1	7
CCc1cccc(S(=O)(=O)NCS)c1	8
CSCNS(=O)(=O)c1cccc(C)c1	9
CCNS(=O)(=O)c1cccc(SC)c1	10
CSCS(=O)(=O)NCc1ccccc1	11
CSc1cccc(NCS(C)(=O)=O)c1	22
CSCNc1cccc(S(C)(=O)=O)c1	27

**C18H19N (±1.2 kJ/mol)**

isomer	relative enthalpy (kJ/mol)
C#C[C@H]1C[C@@H]1Cc1c(N)cc(C)c2ccc(C)cc12	0
C#C[C@H]1C[C@H]1Cc1c(N)cc(C)c2ccc(C)cc12	0

**C13H17BrN2O2 (±1.2 kJ/mol)**

isomer	relative enthalpy (kJ/mol)
C[C@H](CBr)c1ccnc(OC(=O)[C@H]2CCCN2)c1	0
C[C@H](CBr)c1ccnc(OC(=O)[C@@H]2CCCN2)c1	0